Computed heats of reaction (gas phase, 298.15 K, from a machine-learned potential, ±4 kJ/mol)

{"reaction": "O=CCOc1cccc(Cc2ccccc2)c1 + CO = COC(O)COc1cccc(Cc2ccccc2)c1", "reaction_enthalpy_kj_per_mol": -54}
{"reaction": "O=CCOc1cccc(Cc2ccccc2)c1 + O[N+](=O)[O-] = O=CCOc1cccc(Cc2ccc([N+](=O)[O-])cc2)c1 + O", "reaction_enthalpy_kj_per_mol": -129}
{"reaction": "COCOC(=O)c1cccc(Cl)c1 + O[N+](=O)[O-] = COCOC(=O)c1cccc(Cl)c1[N+](=O)[O-] + O", "reaction_enthalpy_kj_per_mol": -85}
{"reaction": "COCOC(=O)c1cccc(Cl)c1 + ClCl = COCOC(=O)c1cccc(Cl)c1Cl + Cl", "reaction_enthalpy_kj_per_mol": -91}
{"reaction": "O=CC1CCCC(Cc2ccccc2)N1 + ClCl = O=CC1NC(Cc2ccccc2)CCC1Cl + Cl", "reaction_enthalpy_kj_per_mol": -126}
{"reaction": "O=CC1CCCC(Cc2ccccc2)N1 + ClCl = O=CC1CCCC(Cc2cccc(Cl)c2)N1 + Cl", "reaction_enthalpy_kj_per_mol": -128}